Calculated conformers (isolated molecules, atoms numbered as in the SMILES, hydrogens last, ±0.4 kJ/mol)

CC(C)c1cc(C(=O)O)cc2c1CCC[C@@H]2OC1CCC1:

conformer: shape | relative energy (kJ/mol)
1: C1-C2-C4-C5 -35°; C5-C6-C7-O8 -180°; C6-C7-O9-H30 -180°; C15-C16-O17-C18 79°; C16-O17-C18-C19 71° | 0.00
2: C1-C2-C4-C5 89°; C5-C6-C7-O8 -179°; C6-C7-O9-H30 -180°; C15-C16-O17-C18 84°; C16-O17-C18-C19 174° | 0.06
3: C1-C2-C4-C5 -35°; C5-C6-C7-O8 179°; C6-C7-O9-H30 180°; C15-C16-O17-C18 69°; C16-O17-C18-C19 164° | 0.26
4: C1-C2-C4-C5 98°; C5-C6-C7-O8 -1°; C6-C7-O9-H30 180°; C15-C16-O17-C18 175°; C16-O17-C18-C19 -68° | 0.89
5: C1-C2-C4-C5 22°; C5-C6-C7-O8 0°; C6-C7-O9-H30 180°; C15-C16-O17-C18 66°; C16-O17-C18-C19 161° | 9.16

O=S(=O)(Nc1[nH]ccc1C(F)F)C1CC1:

1: O1-S2-N4-C5 -176°; S2-N4-C5-N6 -64°; C8-C9-C10-F11 -143°; O1-S2-C13-C14 -100° | 0.00
2: O1-S2-N4-C5 175°; S2-N4-C5-N6 58°; C8-C9-C10-F11 -148°; O1-S2-C13-C14 36°; hydrogen bond N6-H···O3 2.24 Å | 4.02
3: O1-S2-N4-C5 -168°; S2-N4-C5-N6 59°; C8-C9-C10-F11 50°; O1-S2-C13-C14 170° | 7.75
4: O1-S2-N4-C5 -171°; S2-N4-C5-N6 67°; C8-C9-C10-F11 45°; O1-S2-C13-C14 35° | 11.88